**Reaction enthalpies from bond strengths, calculated (gas phase, 298.15 K, bond dissociation enthalpies in kJ/mol, ±2 kJ/mol)**

CCc1cc(O)[nH]n1 + hydrogen peroxide, OO -> ethanol, CCO + Oc1cc(O)[nH]n1
Broken: C-C in CCc1cc(O)[nH]n1 450.3, O-O in hydrogen peroxide, OO 209.5
Formed: C-O in ethanol, CCO 392.7, C-O in Oc1cc(O)[nH]n1 491.4
ΔH = 659.8 - 884.1 = -224.3 kJ/mol